Computed reaction enthalpies from bond strengths (isolated molecules, 298.15 K, bond dissociation enthalpies in kJ/mol, ±1.9 kJ/mol)

O=CCC(=O)OCS + hydrogen ([H][H]) → OCS + O=CCC=O: ΔH 36 kJ/mol
  broken: O-C in O=CCC(=O)OCS 416, H-H in hydrogen ([H][H]) 435
  formed: O-H in OCS 442, C-H in O=CCC=O 373